Calculated heats of reaction (gas phase, 298.15 K, ±3 kJ/mol)

reaction: type; heat of reaction (kJ/mol); ΔG (kJ/mol)
O=S(=O)(O)OCO + water, O ⇌ O=S(=O)(O)O + OCO: hydrolysis of the sulfonate or sulfate; 16; 12
O=S(=O)(O)OCOC(F)(F)F + water, O ⇌ O=S(=O)(O)O + OCOC(F)(F)F: hydrolysis of the sulfonate or sulfate; -2; -8
O=S(=O)(O)OCc1ccc(Cl)cc1 + water, O ⇌ O=S(=O)(O)O + OCc1ccc(Cl)cc1: hydrolysis of the sulfonate or sulfate; 25; 15